## Conformers of CC[C@@]1(C)C[C@@H]2CCCO[C@H]2NCC[C@@H]1S (calculated, gas phase, atoms numbered as in the SMILES, hydrogens last, from a machine-learned potential, ±0.1 kcal/mol)

| conformer | shape | relative energy (kcal/mol) |
| --- | --- | --- |
| 1 | C1-C2-C3-C4 57°; C14-C15-S16-H41 62°; C5 on C6 equatorial; N12 on C11 equatorial | 0.00 |
| 2 | C1-C2-C3-C4 -178°; C14-C15-S16-H41 -58° | 1.58 |
| 3 | C1-C2-C3-C4 -57°; C14-C15-S16-H41 -62° | 1.79 |
| 4 | C1-C2-C3-C4 178°; C14-C15-S16-H41 45°; C5 on C6 equatorial; N12 on C11 equatorial | 1.85 |
| 5 | C1-C2-C3-C4 57°; C14-C15-S16-H41 153° | 2.01 |